Conformers, calculated (gas phase, atoms numbered as in the SMILES, hydrogens last, ±0.4 kJ/mol)

O=[N+]([O-])[C@@]12CCC[C@H]1c1ccc(/C=N\O)cc1CN2

conformer: shape | energy above the lowest (kJ/mol)
1: O1-N2-C4-C5 -96°; C11-C12-C13-N14 -178°; C13-N14-O15-H30 180° | 0.00
2: O1-N2-C4-C5 89°; C11-C12-C13-N14 -3°; C13-N14-O15-H30 -180° | 0.96

O=[N+]([O-])[C@@]12CCCC[C@@]1(/C=N/O)CCC2

1: O1-N2-C4-C5 -123°; C8-C9-C10-N11 131°; C10-N11-O12-H25 179°; N2 on C4 axial; C15 on C4 equatorial; C10 on C9 axial; C13 on C9 equatorial | 0.00
2: O1-N2-C4-C5 -128°; C8-C9-C10-N11 -130°; C10-N11-O12-H25 -180°; N2 on C4 axial; C15 on C4 equatorial; C10 on C9 axial; C13 on C9 equatorial | 1.77
3: O1-N2-C4-C5 -66°; C8-C9-C10-N11 110°; C10-N11-O12-H25 180°; N2 on C4 axial; C15 on C4 equatorial; C10 on C9 axial; C13 on C9 equatorial | 5.46